**Computed reaction energies (isolated molecules, 298.15 K, ±3 kJ/mol)**

reaction: type; reaction enthalpy (kJ/mol)
C=C(C=CS(C)=O)CO + Cl -> CS(=O)C=CC(CO)CCl: addition of hydrogen chloride to the C=C bond; -42
CNc1ccc(N)nn1 + ClCl -> CNc1cc(Cl)c(N)nn1 + Cl: chlorination of the aromatic ring; -123
CC(C)(O)CC(F)(F)F -> CC(C)=CC(F)(F)F + O: loss of water; 56